Relaxed molecules, calculated positions (nm). Atoms in the order of the SMILES, hydrogens last

C#C[C@@H](F)CC(=C)C:

atom x y z
C1 -0.2587 -0.1395 -0.2311
C2 -0.1565 -0.1000 -0.1813
C3 -0.0336 -0.0535 -0.1169
F4 0.0203 0.0502 -0.1925
C5 -0.0587 -0.0056 0.0255
C6 0.0678 0.0308 0.0988
C7 0.1246 -0.0561 0.1827
C8 0.1255 0.1668 0.0733
H9 -0.3483 -0.1740 -0.2763
H10 0.0405 -0.1334 -0.1166
H11 -0.1272 0.0793 0.0206
H12 -0.1099 -0.0865 0.0776
H13 0.2161 -0.0320 0.2348
H14 0.0806 -0.1532 0.2016
H15 0.1487 0.1802 -0.0323
H16 0.0532 0.2441 0.1001
H17 0.2159 0.1825 0.1318

Angles: C1–C2–C3 178°, C2–C3–F4 109°, C2–C3–C5 112°, F4–C3–C5 110°, C3–C5–C6 113°, C5–C6–C7 120°, C5–C6–C8 117°, C7–C6–C8 122°

CC(=O)Nc1ccnc(-c2ccc(C)cc2)n1:

atom x y z
C1 -0.0937 0.2319 -0.4955
C2 0.0270 0.1901 -0.4154
O3 0.1405 0.2035 -0.4560
N4 -0.0039 0.1332 -0.2939
C5 0.0825 0.0811 -0.1984
C6 0.2210 0.0743 -0.2122
C7 0.2879 0.0182 -0.1048
N8 0.2276 -0.0266 0.0053
C9 0.0945 -0.0148 0.0081
C10 0.0240 -0.0623 0.1293
C11 0.0957 -0.1182 0.2351
C12 0.0295 -0.1616 0.3492
C13 -0.1091 -0.1506 0.3609
C14 -0.1806 -0.1997 0.4835
C15 -0.1799 -0.0944 0.2546
C16 -0.1147 -0.0507 0.1402
N17 0.0194 0.0370 -0.0898
H18 -0.1277 0.1467 -0.5544
H19 -0.1759 0.2652 -0.4325
H20 -0.0643 0.3112 -0.5633
H21 -0.1007 0.1280 -0.2665
H22 0.2711 0.1106 -0.3001
H23 0.3957 0.0087 -0.1073
H24 0.2029 -0.1267 0.2269
H25 0.0864 -0.2041 0.4308
H26 -0.2669 -0.1373 0.5060
H27 -0.1146 -0.1998 0.5701
H28 -0.2165 -0.3016 0.4691
H29 -0.2873 -0.0842 0.2619
H30 -0.1702 -0.0067 0.0588

Angles: C1–C2–O3 123°, C1–C2–N4 114°, O3–C2–N4 123°, C2–N4–C5 128°, N4–C5–C6 125°, N4–C5–N17 113°, C6–C5–N17 122°, C5–C6–C7 115°, C6–C7–N8 124°, C7–N8–C9 116°, N8–C9–C10 118°, N8–C9–N17 125°, C10–C9–N17 117°, C9–C10–C11 120°, C9–C10–C16 121°, C11–C10–C16 119°, C10–C11–C12 120°, C11–C12–C13 121°, C12–C13–C14 121°, C12–C13–C15 118°, C14–C13–C15 121°, C13–C15–C16 121°, C10–C16–C15 120°, C5–N17–C9 117°

C=CCC(=S)OCOC:

atom x y z
C1 0.1931 -0.1987 0.0419
C2 0.0745 -0.1964 0.1024
C3 0.0278 -0.0835 0.1900
C4 -0.0861 -0.0109 0.1229
S5 -0.2440 -0.0422 0.1506
O6 -0.0391 0.0773 0.0359
C7 -0.1340 0.1504 -0.0449
O8 -0.0630 0.2323 -0.1284
C9 0.0043 0.1615 -0.2315
H10 0.2638 -0.1178 0.0540
H11 0.2224 -0.2817 -0.0209
H12 0.0045 -0.2780 0.0886
H13 0.1095 -0.0133 0.2067
H14 -0.0079 -0.1217 0.2853
H15 -0.1950 0.0770 -0.0982
H16 -0.1955 0.2115 0.0205
H17 -0.0669 0.1035 -0.2906
H18 0.0518 0.2359 -0.2944
H19 0.0799 0.0948 -0.1901

Angles: C1–C2–C3 124°, C2–C3–C4 110°, C3–C4–S5 124°, C3–C4–O6 110°, S5–C4–O6 126°, C4–O6–C7 118°, O6–C7–O8 108°, C7–O8–C9 113°

CCCC[C@@H](C)P(C)(C)=O:

atom x y z
C1 -0.0387 -0.3245 0.2907
C2 -0.0937 -0.2376 0.1786
C3 0.0018 -0.1259 0.1390
C4 -0.0525 -0.0411 0.0246
C5 0.0357 0.0793 -0.0099
C6 0.1731 0.0385 -0.0629
P7 -0.0561 0.1908 -0.1205
C8 -0.0548 0.1134 -0.2834
C9 0.0472 0.3375 -0.1396
O10 -0.1918 0.2216 -0.0708
H11 0.0550 -0.3718 0.2608
H12 -0.0188 -0.2649 0.3798
H13 -0.1086 -0.4034 0.3181
H14 -0.1890 -0.1940 0.2089
H15 -0.1148 -0.2995 0.0909
H16 0.0202 -0.0617 0.2257
H17 0.0982 -0.1697 0.1116
H18 -0.0640 -0.1042 -0.0642
H19 -0.1522 -0.0049 0.0506
H20 0.0486 0.1387 0.0813
H21 0.1632 -0.0280 -0.1487
H22 0.2295 -0.0148 0.0136
H23 0.2328 0.1245 -0.0932
H24 -0.1063 0.1799 -0.3527
H25 0.0463 0.0953 -0.3195
H26 -0.1095 0.0194 -0.2791
H27 -0.0054 0.4072 -0.2047
H28 0.1446 0.3149 -0.1826
H29 0.0602 0.3845 -0.0422

Angles: C1–C2–C3 113°, C2–C3–C4 112°, C3–C4–C5 114°, C4–C5–C6 113°, C4–C5–P7 109°, C6–C5–P7 114°, C5–P7–C8 106°, C5–P7–C9 106°, C5–P7–O10 113°, C8–P7–C9 104°, C8–P7–O10 114°, C9–P7–O10 113°

COC(=O)[C@@H]1CC[C@H]1[Si](C)(C)C:

atom x y z
C1 -0.0750 -0.2664 -0.2755
O2 -0.0027 -0.1633 -0.2071
C3 0.0534 -0.2023 -0.0910
O4 0.0457 -0.3150 -0.0489
C5 0.1190 -0.0878 -0.0209
C6 0.2248 -0.1195 0.0860
C7 0.1633 -0.0097 0.1751
C8 0.0327 -0.0200 0.0913
Si9 -0.0668 0.1338 0.0519
C10 0.0401 0.2530 -0.0448
C11 -0.1193 0.2126 0.2131
C12 -0.2162 0.0868 -0.0499
H13 -0.1147 -0.2197 -0.3648
H14 -0.1554 -0.3040 -0.2126
H15 -0.0086 -0.3484 -0.3011
H16 0.1534 -0.0143 -0.0936
H17 0.3294 -0.1101 0.0572
H18 0.2065 -0.2187 0.1267
H19 0.1554 -0.0297 0.2817
H20 0.2130 0.0863 0.1607
H21 -0.0312 -0.0970 0.1355
H22 -0.0129 0.3470 -0.0614
H23 0.1326 0.2762 0.0080
H24 0.0664 0.2124 -0.1426
H25 -0.0326 0.2394 0.2735
H26 -0.1810 0.1445 0.2717
H27 -0.1771 0.3035 0.1958
H28 -0.1856 0.0370 -0.1420
H29 -0.2751 0.1745 -0.0768
H30 -0.2812 0.0185 0.0051

Angles: C1–O2–C3 114°, O2–C3–O4 123°, O2–C3–C5 111°, O4–C3–C5 125°, C3–C5–C6 118°, C3–C5–C8 115°, C6–C5–C8 88°, C5–C6–C7 89°, C6–C7–C8 89°, C5–C8–C7 87°, C5–C8–Si9 120°, C7–C8–Si9 120°, C8–Si9–C10 109°, C8–Si9–C11 108°, C8–Si9–C12 109°, C10–Si9–C11 110°, C10–Si9–C12 110°, C11–Si9–C12 111°

N#CC/C=C/C=C/C=C/F:

atom x y z
N1 -0.0499 -0.3777 0.1739
C2 -0.0279 -0.3565 0.0625
C3 0.0000 -0.3267 -0.0779
C4 0.0121 -0.1796 -0.1062
C5 -0.0007 -0.0822 -0.0152
C6 0.0117 0.0584 -0.0466
C7 -0.0016 0.1557 0.0454
C8 0.0106 0.2966 0.0153
C9 -0.0033 0.3902 0.1090
F10 0.0082 0.5204 0.0797
H11 0.0919 -0.3784 -0.1060
H12 -0.0797 -0.3705 -0.1384
H13 0.0328 -0.1544 -0.2095
H14 -0.0215 -0.1082 0.0882
H15 0.0326 0.0853 -0.1496
H16 -0.0226 0.1282 0.1483
H17 0.0315 0.3272 -0.0864
H18 -0.0243 0.3725 0.2135

Angles: N1–C2–C3 179°, C2–C3–C4 113°, C3–C4–C5 125°, C4–C5–C6 123°, C5–C6–C7 123°, C6–C7–C8 124°, C7–C8–C9 122°, C8–C9–F10 121°

C=CC[C@@](O)(OC)c1ccc(C)cc1:

atom x y z
C1 -0.2190 0.1955 0.3331
C2 -0.2415 0.1174 0.2272
C3 -0.1532 0.1150 0.1065
C4 -0.0678 -0.0124 0.1018
O5 0.0099 -0.0239 0.2179
O6 -0.1608 -0.1184 0.0918
C7 -0.1024 -0.2477 0.0939
C8 0.0260 -0.0096 -0.0172
C9 0.1621 0.0152 -0.0031
C10 0.2445 0.0200 -0.1153
C11 0.1932 0.0009 -0.2434
C12 0.2821 0.0089 -0.3643
C13 0.0566 -0.0242 -0.2564
C14 -0.0261 -0.0292 -0.1451
H15 -0.2833 0.1930 0.4198
H16 -0.1362 0.2654 0.3342
H17 -0.3248 0.0483 0.2282
H18 -0.2124 0.1188 0.0150
H19 -0.0853 0.2003 0.1071
H20 -0.0468 0.0004 0.2919
H21 -0.0521 -0.2664 0.1886
H22 -0.0310 -0.2603 0.0124
H23 -0.1843 -0.3180 0.0813
H24 0.2034 0.0293 0.0956
H25 0.3504 0.0384 -0.1028
H26 0.2862 0.1109 -0.4026
H27 0.2454 -0.0550 -0.4444
H28 0.3837 -0.0215 -0.3402
H29 0.0147 -0.0406 -0.3550
H30 -0.1315 -0.0507 -0.1566

Angles: C1–C2–C3 123°, C2–C3–C4 112°, C3–C4–O5 111°, C3–C4–O6 105°, C3–C4–C8 111°, O5–C4–O6 111°, O5–C4–C8 108°, O6–C4–C8 111°, C4–O6–C7 114°, C4–C8–C9 122°, C4–C8–C14 119°, C9–C8–C14 119°, C8–C9–C10 120°, C9–C10–C11 121°, C10–C11–C12 121°, C10–C11–C13 118°, C12–C11–C13 121°, C11–C13–C14 121°, C8–C14–C13 121°

CP(C)C[C@@H](S)C=O:

atom x y z
C1 0.1701 0.0179 0.1710
P2 0.0764 0.0623 0.0193
C3 0.1886 -0.0094 -0.1065
C4 -0.0551 -0.0694 0.0279
C5 -0.1941 -0.0205 -0.0106
S6 -0.2576 0.1140 0.0945
C7 -0.2049 0.0235 -0.1545
O8 -0.1124 0.0215 -0.2321
H9 0.1956 -0.0882 0.1735
H10 0.2621 0.0762 0.1747
H11 0.1108 0.0424 0.2590
H12 0.2153 -0.1125 -0.0830
H13 0.2797 0.0504 -0.1109
H14 0.1399 -0.0059 -0.2036
H15 -0.0592 -0.1068 0.1302
H16 -0.0270 -0.1522 -0.0375
H17 -0.2681 -0.0999 0.0037
H18 -0.1555 0.1974 0.0699
H19 -0.3047 0.0593 -0.1849

Angles: C1–P2–C3 99°, C1–P2–C4 99°, C3–P2–C4 101°, P2–C4–C5 114°, C4–C5–S6 114°, C4–C5–C7 114°, S6–C5–C7 108°, C5–C7–O8 124°